## Bond strengths, computed (isolated molecules, 298.15 K, ±0.5 kcal/mol)

### O=C(O)C1CCOCC1

bond: radicals formed; bond dissociation enthalpy (kcal/mol)
C-H: O=C(O)[C]1CCOCC1 + hydrogen atom, [H]; 90.6
C-C: O=[C]O + [CH]1CCOCC1; 91.7
C-H: O=C(O)C1C[CH]OCC1 + hydrogen atom, [H]; 96.1
C-H: O=C(O)C1[CH]COCC1 + hydrogen atom, [H]; 101.2
C-O: O=[C]C1CCOCC1 + hydroxyl radical, [OH]; 109.3
O-H: [O]C(=O)C1CCOCC1 + hydrogen atom, [H]; 109.5

### OCC1CCOCC1

C-C: [CH2]O + [CH]1CCOCC1; 86.1
C-O: hydroxyl radical, [OH] + [CH2]C1CCOCC1; 94.3
C-H: O[CH]C1CCOCC1 + hydrogen atom, [H]; 95.3
C-H: OCC1C[CH]OCC1 + hydrogen atom, [H]; 96.1
C-H: OC[C]1CCOCC1 + hydrogen atom, [H]; 97.8
C-H: OCC1[CH]COCC1 + hydrogen atom, [H]; 100.6
O-H: [O]CC1CCOCC1 + hydrogen atom, [H]; 104.8

### C=C(C)C1=NCCO1

C-H: C=C(C)C1=N[CH]CO1 + hydrogen atom, [H]; 81.5
C-H: [CH2]C(=C)C1=NCCO1 + hydrogen atom, [H]; 87.8
C-H: C=C(C)C1=NC[CH]O1 + hydrogen atom, [H]; 94.9
C-C: C=[C]C1=NCCO1 + methyl radical, [CH3]; 102.5
C-H: [CH]=C(C)C1=NCCO1 + hydrogen atom, [H]; 113.0
C-C: C=[C]C + [C]1=NCCO1; 116.9

### CC(=O)C1=NCCO1

C-H: CC(=O)C1=N[CH]CO1 + hydrogen atom, [H]; 82.3
C-C: methyl radical, [CH3] + O=[C]C1=NCCO1; 89.3
C-H: CC(=O)C1=NC[CH]O1 + hydrogen atom, [H]; 95.3
C-H: [CH2]C(=O)C1=NCCO1 + hydrogen atom, [H]; 95.4
C-C: acetyl radical, C[C]=O + [C]1=NCCO1; 96.9

### CC(=O)CC1=NCCO1

C-C: acetyl radical, C[C]=O + [CH2]C1=NCCO1; 74.8
C-C: methyl radical, [CH3] + O=[C]CC1=NCCO1; 85.4
C-H: CC(=O)CC1=N[CH]CO1 + hydrogen atom, [H]; 87.4
C-H: CC(=O)[CH]C1=NCCO1 + hydrogen atom, [H]; 88.9
C-H: CC(=O)CC1=NC[CH]O1 + hydrogen atom, [H]; 95.3
C-H: [CH2]C(=O)CC1=NCCO1 + hydrogen atom, [H]; 96.3
C-C: [CH2]C(C)=O + [C]1=NCCO1; 101.8

### CC(=O)OC1=NCCO1

C-O: acetyl radical, C[C]=O + [O]C1=NCCO1; 73.7
C-H: CC(=O)OC1=N[CH]CO1 + hydrogen atom, [H]; 89.5
C-C: methyl radical, [CH3] + O=[C]OC1=NCCO1; 93.8
C-H: CC(=O)OC1=NC[CH]O1 + hydrogen atom, [H]; 96.3
C-H: [CH2]C(=O)OC1=NCCO1 + hydrogen atom, [H]; 98.7
C-O: CC([O])=O + [C]1=NCCO1; 103.9

### CC(C)(C)C1=NCCO1

C-C: methyl radical, [CH3] + C[C](C)C1=NCCO1; 78.2
C-H: CC(C)(C)C1=N[CH]CO1 + hydrogen atom, [H]; 87.7
C-H: CC(C)(C)C1=NC[CH]O1 + hydrogen atom, [H]; 95.0
C-H: [CH2]C(C)(C)C1=NCCO1 + hydrogen atom, [H]; 102.8
C-C: tert-butyl radical, C[C](C)C + [C]1=NCCO1; 105.8

### CC(C)C1=NCCO1

C-C: methyl radical, [CH3] + C[CH]C1=NCCO1; 80.1
C-H: CC(C)C1=N[CH]CO1 + hydrogen atom, [H]; 87.7
C-H: C[C](C)C1=NCCO1 + hydrogen atom, [H]; 88.0
C-H: CC(C)C1=NC[CH]O1 + hydrogen atom, [H]; 95.1
C-H: [CH2]C(C)C1=NCCO1 + hydrogen atom, [H]; 102.4
C-C: isopropyl radical, C[CH]C + [C]1=NCCO1; 107.0